Geometry (calculated, isolated molecules, Å, at the energy minimum):

17
C3H9N2O2P
O -1.589 -2.713 0.816
H -1.217 2.207 0.996
H -1.140 -3.560 0.875
N -1.231 -2.248 -0.473
H 0.168 3.125 0.409
N -0.073 -0.571 0.673
H 2.575 1.807 -0.352
C -0.652 -0.964 -0.493
H -0.246 -1.182 1.454
C 2.023 0.867 -0.385
O -0.658 -0.340 -1.535
C -0.341 2.162 0.352
H -2.054 -2.255 -1.062
H -0.644 1.966 -0.674
H 1.542 0.759 -1.355
P 0.808 0.886 0.980
H 2.730 0.054 -0.229

Structure: CP(C)NC(=O)NO

28
C9H14N3OP
N -0.094 0.027 -0.078
N 2.557 -4.840 0.855
C -0.691 4.214 -1.141
C -2.447 3.546 0.914
C 2.293 -2.450 1.218
C 0.152 -2.390 -0.556
H -3.224 3.768 0.181
H -2.345 1.797 -1.459
H 3.120 -2.461 1.917
O -1.713 -0.471 -1.622
H -2.210 4.458 1.462
C 1.915 -3.625 0.570
N -1.563 1.651 -0.837
H -0.418 5.146 -0.647
H 3.515 -4.730 1.146
P -0.929 2.912 0.119
H -0.676 -2.369 -1.245
H 0.273 0.790 0.468
H 1.924 -0.363 1.493
C -1.148 0.321 -0.892
H 0.524 -4.475 -0.820
C 0.538 -1.219 0.095
C 0.839 -3.573 -0.312
H -1.597 4.378 -1.726
C 1.614 -1.266 0.981
H 0.119 3.928 -1.808
H -2.821 2.807 1.620
H 2.494 -5.510 0.106

Structure: CP(C)NC(=O)Nc1ccc(N)cc1